**Tautomers (computed, isolated molecules, 298.15 K, ±0.5 kcal/mol)**

tautomer A: tautomer B; ΔH (A to B) (kcal/mol); ΔG (A to B) (kcal/mol)
- O=[N+]([O-])C1=C(O)OC(O)C1: O=C1OC(O)CC1[N+](=O)[O-]; -10.5; -10.6
- O=C1OC(O)CC1=[N+]([O-])O: O=C1OC(O)CC1[N+](=O)[O-]; -5.4; -5.4
- OC1=C(Br)CC(S)O1: O=C1OC(S)CC1Br; -22.7; -22.3
- OC1=C(C2CC2)CC(S)O1: O=C1OC(S)CC1C1CC1; -22.7; -22.7
- OC1=C(Cl)CC(S)O1: O=C1OC(S)CC1Cl; -22.1; -21.7
- O=C1CC(S)OC1O: O=C1OC(S)CC1O; -13.0; -13.2
- OC1=C(O)OC(S)C1: O=C1OC(S)CC1O; -27.4; -26.3
- OC1=CC(S)OC1O: O=C1OC(S)CC1O; -20.6; -20.5
- O=[N+]([O-])C1=C(O)OC(S)C1: O=C1OC(S)CC1[N+](=O)[O-]; -9.4; -10.1
- O=C1OC(S)CC1=[N+]([O-])O: O=C1OC(S)CC1[N+](=O)[O-]; -4.5; -5.2
- OC1=C(c2ccccc2)CC(S)O1: O=C1OC(S)CC1c1ccccc1; -18.4; -18.4
- O=C1OC([NH+]([O-])O)=CC1Br: O=C1OC([N+](=O)[O-])CC1Br; -38.2; -37.6
- O=C1OC(=[N+]([O-])O)CC1Br: O=C1OC([N+](=O)[O-])CC1Br; -16.3; -16.1
- O=[N+]([O-])C1CC(Br)=C(O)O1: O=C1OC([N+](=O)[O-])CC1Br; -22.0; -21.8
- [O-][NH+](O)c1cc(Br)c(O)o1: O=C1OC([N+](=O)[O-])CC1Br; -47.9; -47.1